Electron affinities of radicals, calculated (isolated molecules, 298.15 K, machine-learned potential, ±0.6 kcal/mol):

radical,anion,electron affinity (kcal/mol)
[CH2]C(=O)c1cc(CC)cc(N(C)C)c1,[CH2-]C(=O)c1cc(CC)cc(N(C)C)c1,45.6
[CH2]C(=O)c1cc(CC)cc(C(C)(C)C)c1,[CH2-]C(=O)c1cc(CC)cc(C(C)(C)C)c1,47.4
CC(C)c1cc([NH])cc(C#N)c1,CC(C)c1cc([NH-])cc(C#N)c1,52.1
CC(C)c1cc(C[O])cc(C(N)=O)c1,CC(C)c1cc(C[O-])cc(C(N)=O)c1,56.8
CCc1cc(C([NH])=O)cc(-c2ccccc2)c1,CCc1cc(C([NH-])=O)cc(-c2ccccc2)c1,71.7
CC(C)c1cc(CO)cc(C([NH])=O)c1,CC(C)c1cc(CO)cc(C([NH-])=O)c1,73.3
CCc1cc(C([O])=O)cc([N+](=O)[O-])c1,CCc1cc(C(=O)[O-])cc([N+](=O)[O-])c1,93.4